# Electron affinities of radicals, calculated (gas phase, 298.15 K, from a machine-learned potential, ±0.5 kcal/mol)

radical	anion	electron affinity (kcal/mol)
[C]#CC1COC(=O)C1C(F)(F)F	[C-]#CC1COC(=O)C1C(F)(F)F	85.3
C#CC1COC(=O)[C]1C(F)(F)F	C#CC1COC(=O)[C-]1C(F)(F)F	68.7
CC[CH]C(=O)C(O)[Si](C)(C)C	CC[CH-]C(=O)C(O)[Si](C)(C)C	49.5
CCCC(=O)[C](O)[Si](C)(C)C	CCCC(=O)[C-](O)[Si](C)(C)C	40.1
CCCC(=O)C([O])[Si](C)(C)C	CCCC(=O)C([O-])[Si](C)(C)C	47.5
CC(C)C1=CC=C(C=O)[N]1	CC(C)c1ccc(C=O)[n-]1	65.6